Electron affinities of radicals, computed (isolated molecules, 298.15 K, ±2 kJ/mol):

radical	anion	electron affinity (kJ/mol)
CCC=C[C](O)C=O	CCC=C[C-](O)C=O	155
CN(C)C([O])C=CC1CCC1	CN(C)C([O-])C=CC1CCC1	228
CN(C)C([O])C=CC1CO1	CN(C)C([O-])C=CC1CO1	244
CCC=CC([O])C=O	CCC=CC([O-])C=O	254
CN(C)C([O])C=CC(F)(F)F	CN(C)C([O-])C=CC(F)(F)F	274